Conformers (computed, gas phase, atoms numbered as in the SMILES, hydrogens last, from a machine-learned potential, ±0.1 kcal/mol):

**CCOc1cocn1**

conformer: shape, ΔE (kcal/mol)
1: C1-C2-O3-C4 180°; C2-O3-C4-C5 -180°, 0.00
2: C1-C2-O3-C4 180°; C2-O3-C4-C5 0°, 0.07
3: C1-C2-O3-C4 74°; C2-O3-C4-C5 -168°, 0.20
4: C1-C2-O3-C4 80°; C2-O3-C4-C5 1°, 1.34

15
CCOc1cocn1 conformer 1, 0.00 kcal/mol
C 0.4592 -1.1702 2.3629
C -0.2808 -0.5526 1.2052
O 0.7061 -0.1714 0.2386
C 0.2321 0.4009 -0.8759
C 0.9568 0.8378 -1.9350
O 0.0638 1.3520 -2.8451
C -1.1339 1.1877 -2.2690
N -1.1104 0.6308 -1.1014
H -0.2485 -1.4841 3.1286
H 1.1502 -0.4534 2.8017
H 1.0243 -2.0399 2.0348
H -0.8452 0.3289 1.5089
H -0.9774 -1.2557 0.7486
H 1.9974 0.8616 -2.1860
H -1.9937 1.5276 -2.8167

15
CCOc1cocn1 conformer 2, 0.07 kcal/mol
C -2.0650 -0.3715 1.6441
C -1.2104 0.0545 0.4791
O 0.1135 -0.4165 0.7120
C 0.9725 -0.1062 -0.2641
C 0.7994 0.5689 -1.4293
O 2.0246 0.6006 -2.0576
C 2.8403 -0.0597 -1.2199
N 2.2869 -0.5043 -0.1424
H -2.0758 -1.4553 1.7323
H -3.0862 -0.0231 1.4991
H -1.6814 0.0491 2.5706
H -1.1883 1.1436 0.3796
H -1.5787 -0.3685 -0.4599
H -0.0201 1.0456 -1.9272
H 3.8689 -0.1573 -1.5165

15
CCOc1cocn1 conformer 3, 0.20 kcal/mol
C -1.1560 -1.4696 1.0102
C -0.1634 -0.4922 1.5971
O 0.9811 -0.3203 0.7497
C 0.7873 0.4060 -0.3596
C 1.6359 0.5189 -1.4102
O 1.0625 1.4010 -2.2961
C -0.0954 1.7478 -1.7198
N -0.3245 1.1985 -0.5715
H -1.9599 -1.6481 1.7235
H -0.6707 -2.4188 0.7906
H -1.5926 -1.0736 0.0960
H -0.6252 0.4766 1.7794
H 0.2542 -0.8677 2.5274
H 2.5901 0.1042 -1.6629
H -0.7235 2.4372 -2.2538

15
CCOc1cocn1 conformer 4, 1.34 kcal/mol
C 1.6781 1.3428 -0.0581
C 0.3096 1.4964 0.5711
O -0.7305 1.0157 -0.2796
C -0.8988 -0.3115 -0.2717
C -0.2710 -1.3037 0.4105
O -0.8762 -2.4862 0.0456
C -1.8216 -2.1138 -0.8315
N -1.8903 -0.8472 -1.0670
H 1.9092 0.2997 -0.2634
H 2.4388 1.7369 0.6149
H 1.7229 1.8957 -0.9937
H 0.0758 2.5460 0.7276
H 0.2481 0.9873 1.5364
H 0.5363 -1.3653 1.1115
H -2.4304 -2.8928 -1.2526

**COC/C(Br)=N\O**

1: C1-O2-C3-C4 67°; O2-C3-C4-Br5 50°; C4-N6-O7-H13 179°, 0.00
2: C1-O2-C3-C4 180°; O2-C3-C4-Br5 0°; C4-N6-O7-H13 -180°, 1.12
3: C1-O2-C3-C4 -67°; O2-C3-C4-Br5 107°; C4-N6-O7-H13 -178°, 1.78
4: C1-O2-C3-C4 -69°; O2-C3-C4-Br5 147°; C4-N6-O7-H13 9°; hydrogen bond O7-H···O2 1.82 Å, 2.38
5: C1-O2-C3-C4 180°; O2-C3-C4-Br5 178°; C4-N6-O7-H13 1°; hydrogen bond O7-H···O2 1.76 Å, 3.50

13
COC/C(Br)=N\O conformer 1, 0.00 kcal/mol
C 0.6328 -1.7145 -0.1208
O -0.7449 -1.3972 -0.0659
C -0.9628 -0.0831 0.3703
C -0.4725 0.9422 -0.6213
Br -1.0340 0.7131 -2.4035
N 0.2743 1.9502 -0.4161
O 0.6499 2.0465 0.9349
H 1.1558 -1.0956 -0.8550
H 1.1020 -1.5781 0.8572
H 0.7048 -2.7558 -0.4170
H -0.4714 0.1068 1.3263
H -2.0387 0.0357 0.4873
H 1.2046 2.8298 0.9238

13
COC/C(Br)=N\O conformer 2, 1.12 kcal/mol
C 1.6671 0.9221 1.1988
O 0.4916 1.1417 0.4493
C -0.0271 -0.0637 -0.0297
C -1.2819 0.1676 -0.8220
Br -1.9385 1.9057 -1.0538
N -1.9614 -0.7588 -1.3681
O -1.3513 -2.0032 -1.1093
H 2.0179 1.8935 1.5311
H 1.4660 0.2910 2.0693
H 2.4396 0.4454 0.5886
H -0.2701 -0.7521 0.7889
H 0.6896 -0.5803 -0.6799
H -1.9414 -2.6088 -1.5632

13
COC/C(Br)=N\O conformer 3, 1.78 kcal/mol
C 0.2880 -1.8269 -0.2371
O 1.0592 -0.6766 0.0501
C 0.3803 0.2424 0.8654
C -0.8079 0.8749 0.1771
Br -2.5373 0.3325 0.7007
N -0.7759 1.7601 -0.7362
O 0.5437 2.1046 -1.0442
H -0.0634 -2.3028 0.6832
H -0.5752 -1.5859 -0.8617
H 0.9365 -2.5117 -0.7741
H 1.0913 1.0331 1.0952
H 0.0413 -0.2298 1.7909
H 0.4196 2.7862 -1.7091

13
COC/C(Br)=N\O conformer 4, 2.38 kcal/mol
C -1.4528 -0.5593 0.5153
O -0.1845 -1.1106 0.1779
C 0.8792 -0.2563 0.5440
C 0.9359 0.9975 -0.3002
Br 1.5626 2.5380 0.5957
N 0.6637 1.1504 -1.5333
O 0.2436 0.0220 -2.2197
H -1.4977 -0.3446 1.5844
H -2.1962 -1.3066 0.2606
H -1.6446 0.3558 -0.0485
H 0.8041 0.0240 1.5961
H 1.8000 -0.8222 0.3988
H 0.0866 -0.6881 -1.5712

**CC(=O)N[C@@]1([P@@](C)CC(=O)CN)CCCO1**

1: C1-C2-N4-C5 -174°; C2-N4-C5-P6 -176°; N4-C5-P6-C7 -173°; C5-P6-C8-C9 94°; P6-C8-C9-O10 -40°; hydrogen bond N4-H···O10 1.93 Å, 0.00
2: C1-C2-N4-C5 -175°; C2-N4-C5-P6 179°; N4-C5-P6-C7 -177°; C5-P6-C8-C9 65°; P6-C8-C9-O10 62°, 0.86
3: C1-C2-N4-C5 -178°; C2-N4-C5-P6 170°; N4-C5-P6-C7 -175°; C5-P6-C8-C9 61°; P6-C8-C9-O10 57°, 3.22
4: C1-C2-N4-C5 -173°; C2-N4-C5-P6 -163°; N4-C5-P6-C7 80°; C5-P6-C8-C9 176°; P6-C8-C9-O10 85°, 3.79
5: C1-C2-N4-C5 -178°; C2-N4-C5-P6 -88°; N4-C5-P6-C7 -48°; C5-P6-C8-C9 -174°; P6-C8-C9-O10 -68°, 5.10

**CC(=O)N[C@@]1([P@](C)CC(=O)CN)CCCO1**

1: C1-C2-N4-C5 175°; C2-N4-C5-P6 -66°; N4-C5-P6-C7 -161°; C5-P6-C8-C9 -173°; P6-C8-C9-O10 -87°, 0.00
2: C1-C2-N4-C5 -173°; C2-N4-C5-P6 177°; N4-C5-P6-C7 169°; C5-P6-C8-C9 51°; P6-C8-C9-O10 76°, 1.14
3: C1-C2-N4-C5 -172°; C2-N4-C5-P6 176°; N4-C5-P6-C7 43°; C5-P6-C8-C9 -177°; P6-C8-C9-O10 -91°, 1.40
4: C1-C2-N4-C5 -173°; C2-N4-C5-P6 -166°; N4-C5-P6-C7 -174°; C5-P6-C8-C9 -59°; P6-C8-C9-O10 111°, 1.53
5: C1-C2-N4-C5 -176°; C2-N4-C5-P6 180°; N4-C5-P6-C7 -71°; C5-P6-C8-C9 -88°; P6-C8-C9-O10 -4°, 2.59

**Cc1ccc(C=O)c(S)c1**

1: C4-C5-C6-O7 -180°; C5-C8-S9-H17 0°, 0.00
2: C4-C5-C6-O7 0°; C5-C8-S9-H17 -178°, 2.58

18
Cc1ccc(C=O)c(S)c1 conformer 1, 0.00 kcal/mol
C 2.4476 -0.4708 1.4866
C 1.2221 -0.1725 0.6729
C 1.1696 0.9535 -0.1535
C 0.0209 1.2217 -0.8718
C -1.1076 0.3951 -0.7982
C -2.2511 0.8091 -1.6204
O -3.3312 0.2574 -1.7120
C -1.0612 -0.7417 0.0318
S -2.3655 -1.8912 0.2493
C 0.1094 -1.0013 0.7492
H 3.3411 -0.0775 1.0062
H 2.3700 -0.0108 2.4723
H 2.5733 -1.5421 1.6299
H 2.0277 1.6067 -0.2315
H -0.0223 2.0907 -1.5168
H -2.0610 1.7286 -2.2007
H -3.2267 -1.2748 -0.5752
H 0.1450 -1.8801 1.3817

18
Cc1ccc(C=O)c(S)c1 conformer 2, 2.58 kcal/mol
C -1.2164 -0.8970 2.3486
C -0.5765 -0.3020 1.1278
C -0.6465 1.0747 0.8878
C -0.0837 1.6094 -0.2542
C 0.5628 0.7944 -1.1877
C 1.1426 1.4180 -2.3942
O 1.0911 2.6054 -2.6280
C 0.6426 -0.5842 -0.9542
S 1.4606 -1.6362 -2.1165
C 0.0716 -1.1141 0.2050
H -2.2800 -1.0655 2.1759
H -1.1232 -0.2282 3.2023
H -0.7645 -1.8523 2.6070
H -1.1417 1.7177 1.6026
H -0.1260 2.6701 -0.4589
H 1.6422 0.7367 -3.1032
H 1.2108 -2.7683 -1.4527
H 0.1343 -2.1786 0.3926

**C1C[C@@H]2CCN[C@@H]3CCC[C@]23C1**

1: C2 on C3 equatorial; C8 on C7 equatorial; C10 on C11 axial; C12 on C11 equatorial, 0.00
2: differs in other angles, 3.06
3: differs in other angles, 5.30